## Conformers, calculated (gas phase, atoms numbered as in the SMILES, hydrogens last, machine-learned potential, ±0.1 kcal/mol)

### CP(C)/C=N/CC(N)=O

conformer: shape | ΔE (kcal/mol)
1: C1-P2-C4-N5 25°; C4-N5-C6-C7 136°; N5-C6-C7-N8 13°; C6-C7-N8-H19 1° | 0.00
2: C1-P2-C4-N5 -24°; C4-N5-C6-C7 134°; N5-C6-C7-N8 15°; C6-C7-N8-H19 -180° | 0.22

### CP(C)/C=N\CC=O

1: C1-P2-C4-N5 139°; C4-N5-C6-C7 75°; N5-C6-C7-O8 -18° | 0.00
2: C1-P2-C4-N5 -175°; C4-N5-C6-C7 113°; N5-C6-C7-O8 -133° | 0.28
3: C1-P2-C4-N5 174°; C4-N5-C6-C7 147°; N5-C6-C7-O8 -157° | 0.45
4: C1-P2-C4-N5 71°; C4-N5-C6-C7 150°; N5-C6-C7-O8 -166° | 0.46

18
CP(C)/C=N\CC=O conformer 1, 0.00 kcal/mol
C -0.1942 -2.3909 0.7457
P -0.3213 -0.5569 0.7059
C 1.1963 -0.1437 1.6546
C 0.4043 -0.3292 -0.9795
N 0.0341 0.4658 -1.9012
C -1.0724 1.3586 -1.6375
C -0.7127 2.5143 -0.7349
O 0.2573 2.5509 -0.0218
H -0.9746 -2.8315 0.1276
H -0.3412 -2.7327 1.7697
H 0.7791 -2.7390 0.3959
H 1.0409 -0.4237 2.6960
H 2.0693 -0.6750 1.2726
H 1.3695 0.9281 1.5979
H 1.2596 -0.9689 -1.2177
H -1.9166 0.8590 -1.1451
H -1.4391 1.7687 -2.5789
H -1.4382 3.3461 -0.7491

18
CP(C)/C=N\CC=O conformer 2, 0.28 kcal/mol
C 2.4391 1.1813 -0.5192
P 1.1314 0.4793 0.5605
C -0.2570 1.6143 0.1412
C 0.6907 -0.9503 -0.5209
N -0.2366 -1.8107 -0.3637
C -1.1160 -1.6682 0.7831
C -2.5024 -1.3344 0.2852
O -3.1809 -0.4507 0.7479
H 3.3146 0.5340 -0.5021
H 2.7349 2.1524 -0.1251
H 2.1031 1.3057 -1.5491
H -0.0257 2.5958 0.5541
H -0.3979 1.7059 -0.9354
H -1.1838 1.2671 0.5949
H 1.3304 -1.1000 -1.3934
H -0.8062 -0.9216 1.5184
H -1.1765 -2.6434 1.2745
H -2.8613 -1.9563 -0.5508

18
CP(C)/C=N\CC=O conformer 3, 0.45 kcal/mol
C -0.0884 -2.2677 -1.6404
P -0.7107 -0.8015 -0.7298
C -0.1091 0.5370 -1.8422
C 0.6058 -0.7472 0.5563
N 0.7925 0.1413 1.4497
C -0.1028 1.2790 1.4933
C -0.2882 1.7276 2.9247
O -1.2453 2.3558 3.3003
H 0.9633 -2.1723 -1.9108
H -0.6775 -2.3997 -2.5465
H -0.2205 -3.1564 -1.0248
H -0.2852 1.5091 -1.3859
H -0.6832 0.4941 -2.7671
H 0.9503 0.4350 -2.0742
H 1.2873 -1.5999 0.5815
H -1.0856 1.1018 1.0434
H 0.3660 2.1160 0.9651
H 0.5314 1.4479 3.6076

18
CP(C)/C=N\CC=O conformer 4, 0.46 kcal/mol
C -0.3851 0.8173 1.6781
P 0.6456 1.1264 0.1839
C 2.2919 1.2931 0.9774
C 0.8525 -0.5982 -0.4246
N -0.0229 -1.3520 -0.9607
C -1.3723 -0.8493 -1.1133
C -2.0185 -1.4677 -2.3325
O -3.0302 -1.0404 -2.8285
H -1.4139 0.6107 1.3907
H -0.0053 -0.0090 2.2778
H -0.3836 1.7252 2.2807
H 2.3253 2.2302 1.5308
H 3.0629 1.3308 0.2093
H 2.5054 0.4704 1.6602
H 1.8608 -1.0115 -0.3562
H -1.9708 -1.1627 -0.2521
H -1.4414 0.2421 -1.1881
H -1.5003 -2.3554 -2.7328